# Acidities (computed, isolated molecules, 298.15 K, machine-learned potential, ±0.5 kcal/mol)

## CC(=O)C1CCCC(N(C)C)C1

ion formed: atom, deprotonation enthalpy (kcal/mol)
- [CH2-]C(=O)C1CCCC(N(C)C)C1: C, 365.7
- CC(=O)[C-]1CCCC(N(C)C)C1: C, 365.9

## CCC(=O)c1cccc(CO)c1

- C[CH-]C(=O)c1cccc(CO)c1: C, 358.8
- CCC(=O)c1cccc(C[O-])c1: O, 362.5

## C#CC=CC(C=O)c1ccc(N)cc1

- C#CC=C[C-](C=O)c1ccc(N)cc1: C, 336.0
- C#CC=CC(C=O)c1ccc([NH-])cc1: N, 357.8
- [C-]#CC=CC(C=O)c1ccc(N)cc1: C, 366.3